Calculated reaction enthalpies from bond strengths (isolated molecules, 298.15 K, bond dissociation enthalpies in kJ/mol, ±1.8 kJ/mol)

COC(=S)CS + N → CN + OC(=S)CS
Broken: C-O in COC(=S)CS 268, N-H in N 449
Formed: C-N in CN 352, O-H in OC(=S)CS 356
ΔH = 717 - 708 = 9 kJ/mol

COCC(=S)C(=O)O + Br → COCBr + O=C(O)C=S
Broken: C-C in COCC(=S)C(=O)O 332, Br-H in Br 365
Formed: C-Br in COCBr 290, C-H in O=C(O)C=S 379
ΔH = 697 - 669 = 28 kJ/mol

COCC(C)=S + O → CC(=S)CO + CO
Broken: C-O in COCC(C)=S 279, O-H in O 496
Formed: C-O in CC(=S)CO 314, O-H in CO 438
ΔH = 775 - 752 = 23 kJ/mol